## Computed bonds broken and formed (isolated molecules, 298.15 K, bond dissociation enthalpies in kcal/mol, ±0.6 kcal/mol)

CC(=O)C(O)C(=O)OCC(C)(C)C + OO → CC(C)(C)O + CC(=O)C(O)C(=O)OCO
Broken: C-C in CC(=O)C(O)C(=O)OCC(C)(C)C 88.6, O-O in OO 50.1
Formed: C-O in CC(C)(C)O 96.1, C-O in CC(=O)C(O)C(=O)OCO 100.7
ΔH = 138.7 - 196.8 = -58.1 kcal/mol

CC(C)(C)c1cscc1C1CC1 + OO → CC(C)(C)c1cscc1O + OC1CC1
Broken: C-C in CC(C)(C)c1cscc1C1CC1 111.5, O-O in OO 50.1
Formed: C-O in CC(C)(C)c1cscc1O 110.1, C-O in OC1CC1 102.7
ΔH = 161.6 - 212.8 = -51.2 kcal/mol